Conformers of C[S@](=O)BCO, calculated (gas phase, atoms numbered as in the SMILES, hydrogens last, from a machine-learned potential, ±0.004 eV)

conformer	shape	ΔE (eV)
1	C1-S2-B4-C5 129°; S2-B4-C5-O6 -21°; B4-C5-O6-H13 16°; hydrogen bond O6-H···O3 1.89 Å	0.000
2	C1-S2-B4-C5 134°; S2-B4-C5-O6 176°; B4-C5-O6-H13 179°	0.109